Geometry and vibrations of CNc1nncc(C(F)(F)CS[C@H]2C[C@]3(C=O)CCCCC[C@@H]23)n1, C16H22F2N4OS, calculated (gas phase, Å, at the energy minimum)

Frequencies (harmonic, cm-1): 2, 28, 36, 51, 58, 81, 90, 115, 122, 138, 144, 150, 166, 177, 196, 207, 228, 231, 246, 269, 307, 316, 327, 330, 358, 375, 377, 408, 432, 463, 470, 497, 530, 550, 557, 560, 596, 635, 666, 720, 722, 735, 740, 791, 802, 813, 819, 860, 872, 877, 904, 912, 916, 925, 944, 963, 991, 1025, 1038, 1046, 1061, 1073, 1084, 1091, 1093, 1103, 1110, 1124, 1139, 1164, 1172, 1181, 1189, 1194, 1206, 1219, 1240, 1244, 1255, 1267, 1275, 1282, 1292, 1301, 1316, 1341, 1358, 1367, 1373, 1381, 1386, 1392, 1393, 1410, 1430, 1433, 1446, 1479, 1480, 1485, 1491, 1494, 1500, 1504, 1516, 1524, 1581, 1595, 1612, 1760, 2948, 3016, 3020, 3023, 3033, 3036, 3039, 3049, 3059, 3064, 3071, 3078, 3080, 3082, 3090, 3114, 3120, 3124, 3154, 3156, 3242, 3663
Zero-point energy: 235.3 kcal/mol
Entropy at 298.15 K (vibrations below 60 cm^-1 counted as 60): 669.1 J/(mol K)
Rotational constants (GHz): 0.314, 0.170, 0.136

46
CNc1nncc(C(F)(F)CS[C@H]2C[C@]3(C=O)CCCCC[C@@H]23)n1 C16H22F2N4OS
H 1.11 -3.27 0.38
C 0.22 0.09 -1.76
C -1.59 1.64 -0.63
H -1.00 3.25 0.86
C 2.93 1.26 -0.02
H -0.96 -0.31 -0.04
H 2.60 0.46 -0.68
C 2.34 -0.08 3.30
H -0.24 3.02 -1.73
C -3.20 0.30 -2.06
H 0.41 -4.58 2.72
S 1.58 2.41 0.33
H -2.56 -1.33 -3.27
C 0.18 1.33 0.67
C -0.80 -0.18 -2.88
H -0.99 0.75 -3.43
H 3.70 1.85 -0.54
H 0.39 0.74 1.55
C -1.29 2.70 -1.65
H -3.27 1.01 -2.88
H -0.46 -4.76 1.18
C 3.59 0.64 1.19
H -3.72 1.87 -0.69
H -4.18 -0.19 -2.00
O -2.14 3.24 -2.33
H -3.15 0.40 0.09
H -0.33 -0.85 -3.61
F 4.07 1.59 2.02
F 4.67 -0.08 0.76
C -2.15 -0.75 -2.44
H -1.77 1.82 1.56
N 0.72 -3.07 1.28
H 0.94 0.84 -2.10
H -0.99 -3.57 2.38
C 2.67 -0.29 1.96
H -2.01 -1.47 -1.63
N 1.47 -0.87 3.91
C -1.12 2.17 0.76
H 2.76 0.73 3.88
C -2.98 1.07 -0.76
C 1.29 -2.05 1.95
N 0.92 -1.88 3.24
H 0.79 -0.82 -1.54
N 2.15 -1.28 1.26
C -0.12 -4.05 1.93
C -0.48 0.55 -0.50